## Electron affinities of radicals, computed (isolated molecules, 298.15 K, ±0.5 kcal/mol)

radical	anion	electron affinity (kcal/mol)
[CH2]C(=O)Oc1ccc2ccc(C=O)cc2n1	[CH2-]C(=O)Oc1ccc2ccc(C=O)cc2n1	60.8
[NH]C(=O)c1cc(C=O)[nH]n1	[NH-]C(=O)c1cc(C=O)[nH]n1	73.9
NC(=O)C1=N[N]C(C=O)=C1	NC(=O)c1cc(C=O)[n-]n1	96.1
[O]C(=O)c1ccc2sc([N+](=O)[O-])nc2c1	O=C([O-])c1ccc2sc([N+](=O)[O-])nc2c1	94.9
[CH2]C(=O)c1cnnnc1	[CH2-]C(=O)c1cnnnc1	66.4
CC[N]S(=O)(=O)CCO	CC[N-]S(=O)(=O)CCO	73.3
CCNS(=O)(=O)[CH]CO	CCNS(=O)(=O)[CH-]CO	54.3
[NH]C(=O)c1ccncc1C(F)(F)F	[NH-]C(=O)c1ccncc1C(F)(F)F	81.6
N#C[CH]OC(=O)C(N)O	N#C[CH-]OC(=O)C(N)O	46.0
N#CCOC(=O)[C](N)O	N#CCOC(=O)[C-](N)O	35.8
N#CCOC(=O)C([NH])O	N#CCOC(=O)C([NH-])O	49.8
N#CCOC(=O)C(N)[O]	N#CCOC(=O)C(N)[O-]	69.2
[NH]C(CC1CO1)c1ccccc1	[NH-]C(CC1CO1)c1ccccc1	31.3